# Conformers (calculated, isolated molecules, atoms numbered as in the SMILES, hydrogens last, from a machine-learned potential, ±0.1 kcal/mol)

## O=C(/C=C(/O)[C@@H]1CO1)CC1CC1

conformer: shape | ΔE (kcal/mol)
- 1: O1-C2-C3-C4 8°; C3-C4-O5-H14 -173°; C3-C4-C6-C7 -121°; O1-C2-C9-C10 -7°; C2-C9-C10-C11 -159°; hydrogen bond O5-H···O8 1.93 Å | 0.00
- 2: O1-C2-C3-C4 9°; C3-C4-O5-H14 -173°; C3-C4-C6-C7 -121°; O1-C2-C9-C10 -110°; C2-C9-C10-C11 149°; hydrogen bond O5-H···O8 1.92 Å | 0.07
- 3: O1-C2-C3-C4 5°; C3-C4-O5-H14 -173°; C3-C4-C6-C7 -120°; O1-C2-C9-C10 105°; C2-C9-C10-C11 -77°; hydrogen bond O5-H···O8 1.92 Å | 0.19
- 4: O1-C2-C3-C4 9°; C3-C4-O5-H14 -173°; C3-C4-C6-C7 -121°; O1-C2-C9-C10 -94°; C2-C9-C10-C11 -157°; hydrogen bond O5-H···O8 1.92 Å | 0.28
- 5: O1-C2-C3-C4 8°; C3-C4-O5-H14 -173°; C3-C4-C6-C7 -121°; O1-C2-C9-C10 1°; C2-C9-C10-C11 -38°; hydrogen bond O5-H···O8 1.92 Å | 1.90

## O=C(/C=C(/O)[C@@H]1CO1)CCCO

- 1: O1-C2-C3-C4 8°; C3-C4-O5-H14 -173°; C3-C4-C6-C7 -121°; O1-C2-C9-C10 8°; C2-C9-C10-C11 73°; hydrogen bond O5-H···O8 1.92 Å | 0.00
- 2: O1-C2-C3-C4 8°; C3-C4-O5-H14 -173°; C3-C4-C6-C7 -121°; O1-C2-C9-C10 4°; C2-C9-C10-C11 -180°; hydrogen bond O5-H···O8 1.93 Å | 0.19
- 3: O1-C2-C3-C4 6°; C3-C4-O5-H14 -173°; C3-C4-C6-C7 -121°; O1-C2-C9-C10 102°; C2-C9-C10-C11 -64°; hydrogen bond O5-H···O8 1.92 Å | 1.40
- 4: O1-C2-C3-C4 8°; C3-C4-O5-H14 -173°; C3-C4-C6-C7 -121°; O1-C2-C9-C10 85°; C2-C9-C10-C11 -177°; hydrogen bond O5-H···O8 1.92 Å | 1.41
- 5: O1-C2-C3-C4 7°; C3-C4-O5-H14 -173°; C3-C4-C6-C7 -121°; O1-C2-C9-C10 93°; C2-C9-C10-C11 178°; hydrogen bond O5-H···O8 1.92 Å | 1.54

## O=C(/C=C(\O)[C@@H]1CO1)CCCl

- 1: O1-C2-C3-C4 0°; C3-C4-O5-H13 0°; C3-C4-C6-C7 64°; O1-C2-C9-C10 4°; C2-C9-C10-Cl11 -180°; hydrogen bond O5-H···O1 1.67 Å | 0.00
- 2: O1-C2-C3-C4 -1°; C3-C4-O5-H13 -1°; C3-C4-C6-C7 63°; O1-C2-C9-C10 55°; C2-C9-C10-Cl11 67°; hydrogen bond O5-H···O1 1.64 Å | 0.14
- 3: O1-C2-C3-C4 0°; C3-C4-O5-H13 0°; C3-C4-C6-C7 64°; O1-C2-C9-C10 -43°; C2-C9-C10-Cl11 -69°; hydrogen bond O5-H···O1 1.64 Å | 0.31
- 4: O1-C2-C3-C4 -2°; C3-C4-O5-H13 0°; C3-C4-C6-C7 63°; O1-C2-C9-C10 129°; C2-C9-C10-Cl11 -59°; hydrogen bond O5-H···O1 1.66 Å | 1.18

## O=C(/C=C(/O)[C@@H]1CO1)Cc1ccco1

- 1: O1-C2-C3-C4 8°; C3-C4-O5-H16 -173°; C3-C4-C6-C7 -120°; O1-C2-C9-C10 -133°; C2-C9-C10-C11 -115°; hydrogen bond O5-H···O8 1.92 Å | 0.00
- 2: O1-C2-C3-C4 9°; C3-C4-O5-H16 -173°; C3-C4-C6-C7 -120°; O1-C2-C9-C10 -121°; C2-C9-C10-C11 87°; hydrogen bond O5-H···O8 1.92 Å | 0.11
- 3: O1-C2-C3-C4 8°; C3-C4-O5-H16 -173°; C3-C4-C6-C7 -121°; O1-C2-C9-C10 128°; C2-C9-C10-C11 -89°; hydrogen bond O5-H···O8 1.93 Å | 0.12
- 4: O1-C2-C3-C4 7°; C3-C4-O5-H16 -173°; C3-C4-C6-C7 -120°; O1-C2-C9-C10 119°; C2-C9-C10-C11 -91°; hydrogen bond O5-H···O8 1.92 Å | 0.12
- 5: O1-C2-C3-C4 8°; C3-C4-O5-H16 -173°; C3-C4-C6-C7 -121°; O1-C2-C9-C10 114°; C2-C9-C10-C11 -26°; hydrogen bond O5-H···O8 1.92 Å | 0.84

## O=C(/C=C(/O)CCO)CCCl

- 1: O1-C2-C3-C4 1°; C3-C4-O5-H13 -173°; C3-C4-C6-C7 132°; C4-C6-C7-O8 67°; C6-C7-O8-H18 -172°; hydrogen bond O5-H···O8 1.82 Å | 0.00
- 2: O1-C2-C3-C4 2°; C3-C4-O5-H13 -173°; C3-C4-C6-C7 132°; C4-C6-C7-O8 67°; C6-C7-O8-H18 -172°; hydrogen bond O5-H···O8 1.82 Å | 0.46
- 3: O1-C2-C3-C4 15°; C3-C4-O5-H13 5°; C3-C4-C6-C7 -95°; C4-C6-C7-O8 59°; C6-C7-O8-H18 36°; hydrogen bond O8-H···O1 1.98 Å | 0.98
- 4: O1-C2-C3-C4 -18°; C3-C4-O5-H13 -5°; C3-C4-C6-C7 96°; C4-C6-C7-O8 -58°; C6-C7-O8-H18 -34°; hydrogen bond O8-H···O1 1.96 Å | 1.28
- 5: O1-C2-C3-C4 18°; C3-C4-O5-H13 6°; C3-C4-C6-C7 -97°; C4-C6-C7-O8 56°; C6-C7-O8-H18 36°; hydrogen bond O8-H···O1 1.97 Å | 1.50